## Bonds broken and formed, computed (isolated molecules, 298.15 K, bond dissociation enthalpies in kJ/mol, ±3 kJ/mol)

COP(=O)(OC)OCC=CCSC + chloromethane (CCl) → CC=CCSC + COP(=O)(OC)OCCl
Broken: C-C in COP(=O)(OC)OCC=CCSC 426.9, C-Cl in chloromethane (CCl) 349.7
Formed: C-C in CC=CCSC 426.5, C-Cl in COP(=O)(OC)OCCl 349.3
ΔH = 776.6 - 775.8 = 0.8 kJ/mol